Conformers (computed, gas phase, atoms numbered as in the SMILES, hydrogens last, ±0.1 kcal/mol)

N#C/C=C/[C@@H]1C[C@@H]1c1ccc(C(F)(F)F)cc1:

| conformer | shape | relative energy (kcal/mol) |
| --- | --- | --- |
| 1 | C3-C4-C5-C6 -147°; C6-C7-C8-C9 -146°; C10-C11-C12-F13 153° | 0.00 |
| 2 | C3-C4-C5-C6 -1°; C6-C7-C8-C9 28°; C10-C11-C12-F13 -21° | 1.61 |
| 3 | C3-C4-C5-C6 4°; C6-C7-C8-C9 31°; C10-C11-C12-F13 -156° | 1.64 |
| 4 | C3-C4-C5-C6 113°; C6-C7-C8-C9 170°; C10-C11-C12-F13 114° | 2.79 |

N#C/C=C/[C@@H]1C[C@H]1c1ccc(C(F)(F)F)cc1:

| conformer | shape | relative energy (kcal/mol) |
| --- | --- | --- |
| 1 | C3-C4-C5-C6 -14°; C6-C7-C8-C9 32°; C10-C11-C12-F13 177° | 0.00 |
| 2 | C3-C4-C5-C6 85°; C6-C7-C8-C9 33°; C10-C11-C12-F13 152° | 0.62 |
| 3 | C3-C4-C5-C6 90°; C6-C7-C8-C9 33°; C10-C11-C12-F13 117° | 0.68 |
| 4 | C3-C4-C5-C6 -11°; C6-C7-C8-C9 122°; C10-C11-C12-F13 109° | 1.28 |
| 5 | C3-C4-C5-C6 84°; C6-C7-C8-C9 133°; C10-C11-C12-F13 -31° | 1.29 |

N#C/C=C\[C@@H]1C[C@@H]1c1ccc(C(F)(F)F)cc1:

| conformer | shape | relative energy (kcal/mol) |
| --- | --- | --- |
| 1 | C3-C4-C5-C6 -148°; C6-C7-C8-C9 35°; C10-C11-C12-F13 17° | 0.00 |
| 2 | C3-C4-C5-C6 -148°; C6-C7-C8-C9 -147°; C10-C11-C12-F13 23° | 0.04 |
| 3 | C3-C4-C5-C6 -15°; C6-C7-C8-C9 1°; C10-C11-C12-F13 44° | 1.98 |
| 4 | C3-C4-C5-C6 -76°; C6-C7-C8-C9 17°; C10-C11-C12-F13 -16° | 3.22 |

N#C/C=C\[C@@H]1C[C@H]1c1ccc(C(F)(F)F)cc1:

| conformer | shape | relative energy (kcal/mol) |
| --- | --- | --- |
| 1 | C3-C4-C5-C6 -150°; C6-C7-C8-C9 -63°; C10-C11-C12-F13 -44° | 0.00 |
| 2 | C3-C4-C5-C6 -152°; C6-C7-C8-C9 -65°; C10-C11-C12-F13 90° | 0.00 |
| 3 | C3-C4-C5-C6 33°; C6-C7-C8-C9 31°; C10-C11-C12-F13 62° | 1.09 |
| 4 | C3-C4-C5-C6 -29°; C6-C7-C8-C9 -150°; C10-C11-C12-F13 68° | 1.60 |
| 5 | C3-C4-C5-C6 -74°; C6-C7-C8-C9 151°; C10-C11-C12-F13 36° | 3.63 |

N#C/C=C/[C@@H]1C[C@@H]1c1ccccc1:

| conformer | shape | relative energy (kcal/mol) |
| --- | --- | --- |
| 1 | C3-C4-C5-C6 -146°; C6-C7-C8-C9 40° | 0.00 |
| 2 | C3-C4-C5-C6 20°; C6-C7-C8-C9 37° | 1.62 |
| 3 | C3-C4-C5-C6 9°; C6-C7-C8-C9 30° | 1.62 |

N#C/C=C\[C@@H]1C[C@H]1c1ccccc1:

| conformer | shape | relative energy (kcal/mol) |
| --- | --- | --- |
| 1 | C3-C4-C5-C6 -150°; C6-C7-C8-C9 113° | 0.00 |
| 2 | C3-C4-C5-C6 -26°; C6-C7-C8-C9 31° | 1.76 |
| 3 | C3-C4-C5-C6 32°; C6-C7-C8-C9 129° | 2.29 |